Relaxed molecules, computed positions (bohr). Atoms in the order of the SMILES, hydrogens last

C=C/C=C(/C(=C)C)C(=O)C1CCC1

Positions:
C1 1.219 5.709 4.380
C2 1.318 3.461 3.215
C3 1.609 3.220 0.503
C4 1.661 1.020 -0.795
C5 2.011 0.908 -3.545
C6 2.411 -1.308 -4.715
C7 1.991 3.337 -5.010
C8 1.268 -1.427 0.595
O9 2.821 -2.242 2.073
C10 -1.247 -2.690 0.196
C11 -3.438 -1.646 1.867
C12 -4.373 -4.393 2.159
C13 -1.711 -5.304 1.381
H14 1.017 5.845 6.406
H15 1.350 7.454 3.322
H16 1.217 1.746 4.326
H17 1.798 4.977 -0.532
H18 2.699 -1.386 -6.735
H19 2.498 -3.076 -3.693
H20 2.212 2.962 -7.017
H21 3.529 4.573 -4.414
H22 0.228 4.365 -4.723
H23 -1.785 -2.612 -1.789
H24 -4.695 -0.261 1.020
H25 -2.708 -0.908 3.645
H26 -5.772 -4.854 0.723
H27 -5.080 -4.964 4.001
H28 -0.480 -5.557 3.009
H29 -1.568 -6.944 0.151

C=C[C@H](O/C=C\Br)C(C)C

Positions:
C1 0.709 1.434 -4.520
C2 -1.301 0.870 -3.118
C3 -1.278 0.532 -0.304
O4 1.122 1.151 0.755
C5 1.614 3.639 0.976
C6 3.881 4.526 1.605
Br7 6.648 2.379 2.148
C8 -1.898 -2.174 0.506
C9 0.129 -4.034 -0.347
C10 -2.287 -2.301 3.356
H11 0.548 1.633 -6.544
H12 2.550 1.699 -3.675
H13 -3.131 0.601 -4.001
H14 -2.701 1.790 0.530
H15 0.058 4.932 0.645
H16 4.241 6.512 1.840
H17 -3.679 -2.651 -0.431
H18 0.419 -3.956 -2.382
H19 1.919 -3.610 0.573
H20 -0.420 -5.953 0.156
H21 -0.557 -1.772 4.337
H22 -3.791 -1.032 3.968
H23 -2.791 -4.213 3.933

O=[N+]([O-])c1ccc(/C(=C\[C@H]2CO2)C2CC2)cc1

Positions:
O1 -10.078 0.798 -1.550
N2 -8.476 2.461 -1.518
O3 -8.875 4.686 -1.995
C4 -5.881 1.733 -0.863
C5 -5.373 -0.776 -0.310
C6 -2.911 -1.450 0.294
C7 -0.982 0.355 0.341
C8 1.637 -0.365 1.044
C9 2.840 -2.335 -0.008
C10 1.882 -3.877 -2.117
C11 3.588 -5.555 -3.509
O12 1.871 -6.569 -1.698
C13 2.825 1.271 2.997
C14 4.491 3.452 2.188
C15 5.601 1.225 3.550
C16 -1.578 2.876 -0.187
C17 -4.024 3.578 -0.810
H18 -6.881 -2.147 -0.348
H19 -2.481 -3.393 0.760
H20 4.690 -2.860 0.694
H21 0.224 -3.195 -3.099
H22 3.171 -6.018 -5.458
H23 5.561 -5.635 -2.966
H24 1.608 1.674 4.590
H25 4.888 3.606 0.192
H26 4.313 5.221 3.189
H27 6.792 -0.033 2.474
H28 6.161 1.474 5.495
H29 -0.107 4.290 -0.126
H30 -4.508 5.510 -1.248

CO/C=C\[C@H](O)c1ccccc1

Positions:
C1 1.412 4.652 6.051
O2 1.305 3.155 3.831
C3 -0.748 3.630 2.360
C4 -0.938 2.787 -0.008
C5 1.081 1.321 -1.350
O6 1.699 2.499 -3.690
C7 0.225 -1.349 -1.880
C8 -0.161 -2.981 0.157
C9 -0.983 -5.438 -0.244
C10 -1.429 -6.295 -2.693
C11 -1.042 -4.678 -4.723
C12 -0.217 -2.210 -4.323
H13 3.087 4.068 7.078
H14 -0.255 4.340 7.225
H15 1.554 6.655 5.584
H16 -2.254 4.694 3.255
H17 -2.670 3.150 -1.029
H18 2.754 1.240 -0.143
H19 2.029 4.246 -3.334
H20 0.180 -2.308 2.059
H21 -1.275 -6.686 1.347
H22 -2.069 -8.209 -3.010
H23 -1.379 -5.333 -6.628
H24 0.094 -0.951 -5.896